Geometry of COC(F)(F)c1n[nH]c(Cl)c1C(=O)OCB(O)O, C7H8BClF2N2O5 (calculated, gas phase, Å, at the energy minimum)

Rotational constants (GHz): 0.429, 0.330, 0.204

26
COC(F)(F)c1n[nH]c(Cl)c1C(=O)OCB(O)O
C 1.3013 2.4319 -1.1400
O 1.3486 1.0257 -0.8741
C 2.0627 0.6774 0.2158
F 1.6731 1.3846 1.3111
F 3.3719 0.9808 0.0582
C 1.9002 -0.7955 0.4606
N 2.9745 -1.5596 0.5430
N 2.4917 -2.8011 0.7191
C 1.1490 -2.8437 0.7318
Cl 0.3265 -4.3066 0.9459
C 0.6997 -1.5463 0.5730
C -0.7121 -1.1444 0.5349
O -1.6182 -1.9212 0.3036
O -0.8726 0.1420 0.7938
C -2.2385 0.6430 0.8277
B -2.9083 0.7568 -0.6143
O -3.0416 -0.2953 -1.4546
O -3.3798 1.9795 -0.9785
H 0.7753 2.5290 -2.0821
H 0.7559 2.9466 -0.3532
H 2.3054 2.8395 -1.2308
H 3.1212 -3.5779 0.8149
H -2.1420 1.6172 1.2966
H -2.8247 -0.0037 1.4830
H -2.7114 -1.1068 -1.0477
H -3.8077 1.9481 -1.8376